## Computed heats of reaction (gas phase, 298.15 K, ±3 kJ/mol)

reaction: reaction enthalpy (kJ/mol) | Gibbs energy of reaction (kJ/mol)
- O=C=CCc1cccs1 + O[N+](=O)[O-] -> O=C=CCc1cc([N+](=O)[O-])cs1 + O: -123 | -116
- O=C=CCc1cccs1 + ClCl -> O=C=CC(Cl)c1cccs1 + Cl: -118 | -116
- O=C=CCc1cccs1 + C -> CC=C=O + Cc1cccs1: 9 | -2
- O=C=CCc1cccs1 + ClCl -> O=C=CCc1ccc(Cl)s1 + Cl: -106 | -105
- O=C=CCc1cccs1 + O[N+](=O)[O-] -> O=C=CCc1sccc1[N+](=O)[O-] + O: -124 | -116
- O=C=CCc1cccs1 + C -> C=C=O + CCc1cccs1: 2 | -4
- O=C=CCc1cccs1 + ClCl -> O=C=CCc1sccc1Cl + Cl: -119 | -116
- CP(C)c1cnsc1 + O[N+](=O)[O-] -> CP(C)c1csnc1[N+](=O)[O-] + O: -108 | -99
- CP(C)c1cnsc1 + ClCl -> CP(CCl)c1cnsc1 + Cl: -112 | -108
- CP(C)c1cnsc1 + ClCl -> CP(C)c1cnsc1Cl + Cl: -106 | -103
- CP(C)c1cnsc1 + ClCl -> CP(C)c1csnc1Cl + Cl: -123 | -120
- CP(C)c1cnsc1 + O[N+](=O)[O-] -> CP(C)c1cnsc1[N+](=O)[O-] + O: -99 | -90
- NCC1CCC(S)C1 + C -> CC1CCC(S)C1 + CN: 20 | 8
- NCC1CCC(S)C1 + ClCl -> NCC1(Cl)CCC(S)C1 + Cl: -142 | -142
- NCC1CCC(S)C1 + ClCl -> NCC1CC(S)CC1Cl + Cl: -131 | -132
- N#CCC#N + O -> N#CCC(N)=O: -102 | -58
- N#CCC#N + C -> C#N + CCC#N: 2 | -1
- N#CCC#N + C -> 2 CC#N: -34 | -37
- N#CCC#N + ClCl -> N#CC(Cl)C#N + Cl: -72 | -72
- FC(F)c1c[nH]nn1 + ClCl -> FC(F)c1nn[nH]c1Cl + Cl: -97 | -95
- FC(F)c1c[nH]nn1 + ClCl -> FC(F)(Cl)c1c[nH]nn1 + Cl: -115 | -112
- FC(F)c1c[nH]nn1 + O[N+](=O)[O-] -> O=[N+]([O-])c1[nH]nnc1C(F)F + O: -80 | -73
- FC(F)c1c[nH]nn1 + C -> Cc1c[nH]nn1 + FCF: 16 | 7
- O=C(C=CCBr)CF + O -> O=C(CF)C(O)CCBr: -46 | 6
- O=C(C=CCBr)CF + N -> NCC=CC(=O)CF + Br: 17 | 20
- O=C(C=CCBr)CF + [H][H] -> O=C(CF)CCCBr: -126 | -87
- O=C(C=CCBr)CF + BrBr -> O=C(CF)C(Br)C(Br)CBr: -103 | -51
- O=C(C=CCBr)CF + [H][H] -> OC(C=CCBr)CF: -70 | -31
- O=C(C=CCBr)CF + O -> OC(O)(C=CCBr)CF: -26 | 25
- O=C(C=CCBr)CF + Cl -> O=C(C=CCCl)CF + Br: 10 | 11
- O=C(C=CCBr)CF + NO -> ON=C(C=CCBr)CF + O: -55 | -46
- OB(O)c1csnn1 + O[N+](=O)[O-] -> O=[N+]([O-])c1snnc1B(O)O + O: -63 | -58
- OB(O)c1csnn1 + ClCl -> OB(O)c1nnsc1Cl + Cl: -66 | -65
- CN(C)CC(=O)SCO + ClCl -> CN(CCl)CC(=O)SCO + Cl: -134 | -133
- CN(C)CC(=O)SCO + C -> CC(=O)SCO + CN(C)C: 14 | 5
- CN(C)CC(=O)SCO + OO -> CN(C)CC(=O)S(=O)CO + O: -164 | -161
- CN(C)CC(=O)SCO + C -> CCN(C)C + O=CSCO: 43 | 34
- CN(C)CC(=O)SCO -> CN(C)CC(=O)SC=O + [H][H]: 81 | 42
- CN(C)CC(=O)SCO + ClCl -> CN(C)CC(=O)SC(O)Cl + Cl: -111 | -107
- C=C(C)CC(N)CC#N + C -> C=C(C)CC(C)N + CC#N: 11 | 6
- C=C(C)CC(N)CC#N + O -> C=C(C)CC(N)CC(N)=O: -72 | -23
- C=C(C)CC(N)CC#N + O -> CC(C)(O)CC(N)CC#N: -48 | 2
- C=C(C)CC(N)CC#N + Br -> CC(C)(Br)CC(N)CC#N: -72 | -24
- C=C(C)CC(N)CC#N + C -> C=C(C)CCN + CCC#N: 29 | 20
- C=C(C)CC(N)CC#N + ClCl -> C=C(C)C(Cl)C(N)CC#N + Cl: -125 | -122
- C=C(C)CC(N)CC#N + C=CC=C -> CC1(CC(N)CC#N)CC=CCC1: -149 | -83
- C=C(C)CC(N)CC#N + [H][H] -> CC(C)CC(N)CC#N: -114 | -77
- FC(F)(F)C1OCOO1 + C -> CC1OCOO1 + FC(F)F: -2 | -9
- FC(F)(F)C1OCOO1 + ClCl -> FC(F)(F)C1OOC(Cl)O1 + Cl: -130 | -128
- FC(F)(F)C1OCOO1 + ClCl -> FC(F)(F)C1(Cl)OCOO1 + Cl: -117 | -113
- C=Cc1cocc1C=O + Br -> O=Cc1cocc1CCBr: -73 | -28
- C=Cc1cocc1C=O + Cl -> O=Cc1cocc1CCCl: -63 | -19
- C=Cc1cocc1C=O + ClCl -> C=Cc1c(C=O)coc1Cl + Cl: -111 | -109
- C=Cc1cocc1C=O + C -> C=Cc1cocc1C + C=O: 46 | 40
- C=Cc1cocc1C=O + CN -> C=Cc1cocc1C=NC + O: -22 | -19
- C=Cc1cocc1C=O + O -> CC(O)c1cocc1C=O: -55 | -7
- C=Cc1cocc1C=O + O -> O=Cc1cocc1CCO: -36 | 9
- C=Cc1cocc1C=O + NO -> C=Cc1cocc1C=NO + O: -53 | -47